# Proton affinities (computed, isolated molecules, 298.15 K, from a machine-learned potential, ±0.5 kcal/mol)

## CS(=O)(=O)c1ccnc(CN)n1

| ion formed | atom | proton affinity (kcal/mol) |
| --- | --- | --- |
| CS(=O)(=O)c1cc[nH+]c(CN)n1 | N | 219.3 |
| CS(=O)(=O)c1ccnc(CN)[nH+]1 | N | 218.9 |
| CS(=O)(=O)c1ccnc(C[NH3+])n1 | N | 218.9 |
| CS(=O)(=[OH+])c1ccnc(CN)n1 | O | 198.3 |

## COCN(CF)C(=O)O

| ion formed | atom | proton affinity (kcal/mol) |
| --- | --- | --- |
| COCN(CF)C(O)=[OH+] | O | 202.6 |